Proton affinities (calculated, gas phase, 298.15 K, ±0.019 eV):

OC=CC(F)(F)F:

{"ion_formed": "[OH2+]C=CC(F)(F)F", "atom": "O", "proton_affinity_ev": 7.135}

OC=CC(F)F:

{"ion_formed": "[OH2+]C=CC(F)F", "atom": "O", "proton_affinity_ev": 7.434}